**Effects of one substituent, calculated (gas phase, 298.15 K, from a machine-learned potential, ±0.5 kcal/mol)**

Bond dissociation enthalpy

substituent	molecule	product	bond dissociation enthalpy (kcal/mol)
H	COCCOC(C)=O	COCC[O] + C[C]=O	99.6
trifluoromethyl	COCC(OC(C)=O)C(F)(F)F	COCC([O])C(F)(F)F + C[C]=O	99.9
hydroxy	COCC(O)OC(C)=O	COCC([O])O + C[C]=O	97.8
acetoxy	COCC(OC(C)=O)OC(C)=O	COCC([O])OC(C)=O + C[C]=O	95.3
ethyl	CCC(COC)OC(C)=O	CCC([O])COC + C[C]=O	100.4

Deprotonation enthalpy

substituent	molecule	product	deprotonation enthalpy (kcal/mol)
phenyl	COC(=O)COC(=O)C(N)c1ccccc1	COC(=O)[CH-]OC(=O)C(N)c1ccccc1	363.0
cyclopropyl	COC(=O)COC(=O)C(N)C1CC1	COC(=O)[CH-]OC(=O)C(N)C1CC1	363.6
carbamoyl	COC(=O)COC(=O)C(N)C(N)=O	COC(=O)[CH-]OC(=O)C(N)C(N)=O	350.3
ethyl	CCC(N)C(=O)OCC(=O)OC	CCC(N)C(=O)O[CH-]C(=O)OC	364.6
methoxy	COC(=O)COC(=O)C(N)OC	COC(=O)[CH-]OC(=O)C(N)OC	362.2

Proton affinity

substituent	molecule	product	proton affinity (kcal/mol)
ethyl	CCc1ccnc(C)n1	CCc1ccnc(C)[nH+]1	222.7
acetyl	CC(=O)c1ccnc(C)n1	CC(=O)c1ccnc(C)[nH+]1	218.3
mercapto	Cc1nccc(S)n1	Cc1nccc(S)[nH+]1	215.9
dimethylamino	Cc1nccc(N(C)C)n1	Cc1nccc(N(C)C)[nH+]1	228.9
benzyl	Cc1nccc(Cc2ccccc2)n1	Cc1nccc(Cc2ccccc2)[nH+]1	227.6